# Computed conformers (isolated molecules, atoms numbered as in the SMILES, hydrogens last, ±0.1 kcal/mol)

## COC(=O)[C@@H]1C[C@@H](S(N)(=O)=O)CC[C@@]1(OC)[Si](C)(C)C

conformer	shape	relative energy (kcal/mol)
1	C1-O2-C3-O4 -1°; O2-C3-C5-C6 -1°; C6-C7-S8-N9 -64°; C7-S8-N9-H28 -112°; C13-C14-O15-C16 63°; C3 on C5 equatorial; S8 on C7 axial; O15 on C14 axial; Si17 on C14 equatorial	0.00
2	C1-O2-C3-O4 3°; O2-C3-C5-C6 -121°; C6-C7-S8-N9 63°; C7-S8-N9-H28 118°; C13-C14-O15-C16 50°; C3 on C5 axial; S8 on C7 equatorial; O15 on C14 equatorial; Si17 on C14 axial	0.76
3	C1-O2-C3-O4 1°; O2-C3-C5-C6 -131°; C6-C7-S8-N9 -174°; C7-S8-N9-H28 -122°; C13-C14-O15-C16 -30°; C3 on C5 axial; S8 on C7 equatorial; O15 on C14 equatorial; Si17 on C14 axial	1.62
4	C1-O2-C3-O4 -2°; O2-C3-C5-C6 17°; C6-C7-S8-N9 63°; C7-S8-N9-H28 -118°; C13-C14-O15-C16 59°; C3 on C5 equatorial; S8 on C7 axial; O15 on C14 axial; Si17 on C14 equatorial	2.21
5	C1-O2-C3-O4 -3°; O2-C3-C5-C6 62°; C6-C7-S8-N9 63°; C7-S8-N9-H28 -118°; C13-C14-O15-C16 52°; C3 on C5 axial; S8 on C7 equatorial; O15 on C14 equatorial; Si17 on C14 axial	2.36

## COC(=O)[C@@H]1C[C@@H](S(N)(=O)=O)CC[C@]1(OC)[Si](C)(C)C

conformer	shape	relative energy (kcal/mol)
1	C1-O2-C3-O4 0°; O2-C3-C5-C6 -124°; C6-C7-S8-N9 63°; C7-S8-N9-H28 -122°; C13-C14-O15-C16 177°; C3 on C5 axial; S8 on C7 equatorial; O15 on C14 axial; Si17 on C14 equatorial	0.00
2	C1-O2-C3-O4 -1°; O2-C3-C5-C6 -104°; C6-C7-S8-N9 -177°; C7-S8-N9-H28 116°; C13-C14-O15-C16 176°; C3 on C5 axial; S8 on C7 equatorial; O15 on C14 axial; Si17 on C14 equatorial	0.06
3	C1-O2-C3-O4 -1°; O2-C3-C5-C6 -79°; C6-C7-S8-N9 61°; C7-S8-N9-H28 119°; C13-C14-O15-C16 -42°; C3 on C5 axial; S8 on C7 equatorial; O15 on C14 axial; Si17 on C14 equatorial	1.05
4	C1-O2-C3-O4 -2°; O2-C3-C5-C6 -111°; C6-C7-S8-N9 -175°; C7-S8-N9-H28 114°; C13-C14-O15-C16 -50°; C3 on C5 axial; S8 on C7 equatorial; O15 on C14 axial; Si17 on C14 equatorial	1.07
5	C1-O2-C3-O4 1°; O2-C3-C5-C6 64°; C6-C7-S8-N9 -61°; C7-S8-N9-H28 -118°; C13-C14-O15-C16 -62°; C3 on C5 axial; S8 on C7 equatorial; O15 on C14 axial; Si17 on C14 equatorial	2.48

## COC(=O)[C@@H]1C[C@@H](S(N)(=O)=O)N[C@@H]1Br

conformer	shape	relative energy (kcal/mol)
1	C1-O2-C3-O4 3°; O2-C3-C5-C6 174°; C6-C7-S8-N9 169°; C7-S8-N9-H22 -109°	0.00
2	C1-O2-C3-O4 3°; O2-C3-C5-C6 174°; C6-C7-S8-N9 -71°; C7-S8-N9-H22 -113°	0.46
3	C1-O2-C3-O4 -1°; O2-C3-C5-C6 -7°; C6-C7-S8-N9 168°; C7-S8-N9-H22 125°	0.96
4	C1-O2-C3-O4 4°; O2-C3-C5-C6 175°; C6-C7-S8-N9 58°; C7-S8-N9-H22 60°	1.20
5	C1-O2-C3-O4 -3°; O2-C3-C5-C6 -3°; C6-C7-S8-N9 -71°; C7-S8-N9-H22 -112°	1.71

## COC(=O)[C@@H]1C[C@@H](S(N)(=O)=O)N[C@H]1Br

conformer	shape	relative energy (kcal/mol)
1	C1-O2-C3-O4 0°; O2-C3-C5-C6 175°; C6-C7-S8-N9 39°; C7-S8-N9-H22 97°	0.00
2	C1-O2-C3-O4 0°; O2-C3-C5-C6 -64°; C6-C7-S8-N9 151°; C7-S8-N9-H22 131°	0.16
3	C1-O2-C3-O4 0°; O2-C3-C5-C6 -7°; C6-C7-S8-N9 167°; C7-S8-N9-H22 -128°	1.47
4	C1-O2-C3-O4 0°; O2-C3-C5-C6 -70°; C6-C7-S8-N9 -79°; C7-S8-N9-H22 -110°	1.62
5	C1-O2-C3-O4 -1°; O2-C3-C5-C6 173°; C6-C7-S8-N9 -80°; C7-S8-N9-H22 124°	1.87

## COC(=O)[C@@H]1C[C@H](S(N)(=O)=O)N[C@@H]1Br

conformer	shape	relative energy (kcal/mol)
1	C1-O2-C3-O4 5°; O2-C3-C5-C6 178°; C6-C7-S8-N9 -38°; C7-S8-N9-H22 126°	0.00
2	C1-O2-C3-O4 5°; O2-C3-C5-C6 176°; C6-C7-S8-N9 78°; C7-S8-N9-H22 111°	1.61
3	C1-O2-C3-O4 5°; O2-C3-C5-C6 178°; C6-C7-S8-N9 -167°; C7-S8-N9-H22 128°	2.00
4	C1-O2-C3-O4 4°; O2-C3-C5-C6 176°; C6-C7-S8-N9 -134°; C7-S8-N9-H22 102°	2.48
5	C1-O2-C3-O4 -4°; O2-C3-C5-C6 3°; C6-C7-S8-N9 -166°; C7-S8-N9-H22 127°	2.77

## COC(=O)[C@@H]1C[C@H](S(N)(=O)=O)N[C@H]1Br

conformer	shape	relative energy (kcal/mol)
1	C1-O2-C3-O4 -7°; O2-C3-C5-C6 -53°; C6-C7-S8-N9 -166°; C7-S8-N9-H22 108°	0.00
2	C1-O2-C3-O4 6°; O2-C3-C5-C6 161°; C6-C7-S8-N9 44°; C7-S8-N9-H22 -91°; hydrogen bond N9-H···O4 2.21 Å	2.17
3	C1-O2-C3-O4 0°; O2-C3-C5-C6 167°; C6-C7-S8-N9 -54°; C7-S8-N9-H22 99°	3.59